Computed conformers (isolated molecules, atoms numbered as in the SMILES, hydrogens last, machine-learned potential, ±0.4 kJ/mol):

FC(F)(F)Oc1cccc(CC[C@@H]2CC[C@H]3CO[C@H]3C2)c1

conformer	shape	ΔE (kJ/mol)
1	F1-C2-O5-C6 180°; C2-O5-C6-C7 90°; C9-C10-C11-C12 85°; C10-C11-C12-C13 179°; C11-C12-C13-C14 -176°	0.0
2	F1-C2-O5-C6 172°; C2-O5-C6-C7 -163°; C9-C10-C11-C12 82°; C10-C11-C12-C13 65°; C11-C12-C13-C14 -174°	0.4
3	F1-C2-O5-C6 176°; C2-O5-C6-C7 10°; C9-C10-C11-C12 111°; C10-C11-C12-C13 -57°; C11-C12-C13-C14 -62°	1.0
4	F1-C2-O5-C6 -59°; C2-O5-C6-C7 97°; C9-C10-C11-C12 -86°; C10-C11-C12-C13 -176°; C11-C12-C13-C14 62°	3.4
5	F1-C2-O5-C6 -177°; C2-O5-C6-C7 97°; C9-C10-C11-C12 96°; C10-C11-C12-C13 -176°; C11-C12-C13-C14 61°	3.8

CN(C)[C@@H]1c2cn[nH]c2CC[C@@]2(C)CC[C@@H]2[C@@H]1C(N)=O

conformer	shape	ΔE (kJ/mol)
1	C1-N2-C4-C5 180°; C16-C17-C18-N19 -164°; C17-C18-N19-H43 -179°; hydrogen bond N19-H···N2 1.96 Å	0.0
2	C1-N2-C4-C5 -68°; C16-C17-C18-N19 -102°; C17-C18-N19-H43 -1°	8.6
3	C1-N2-C4-C5 -64°; C16-C17-C18-N19 95°; C17-C18-N19-H43 -172°	20.2
4	C1-N2-C4-C5 -57°; C16-C17-C18-N19 152°; C17-C18-N19-H43 -5°	22.6